## Bond dissociation enthalpies, calculated (isolated molecules, 298.15 K, machine-learned potential, ±2 kJ/mol)

### CNC(=O)OC[N+](=O)[O-]

{"bond": "C-N", "radicals_formed": "[CH2]OC(=O)NC + O=[N+][O-]", "bond_dissociation_enthalpy_kj_per_mol": 250}
{"bond": "C-O", "radicals_formed": "CNC([O])=O + [CH2][N+](=O)[O-]", "bond_dissociation_enthalpy_kj_per_mol": 371}
{"bond": "C-H", "radicals_formed": "[CH2]NC(=O)OC[N+](=O)[O-] + hydrogen atom ([H])", "bond_dissociation_enthalpy_kj_per_mol": 398}
{"bond": "C-H", "radicals_formed": "CNC(=O)O[CH][N+](=O)[O-] + hydrogen atom ([H])", "bond_dissociation_enthalpy_kj_per_mol": 406}
{"bond": "C-N", "radicals_formed": "methyl radical ([CH3]) + [NH]C(=O)OC[N+](=O)[O-]", "bond_dissociation_enthalpy_kj_per_mol": 408}
{"bond": "C-O", "radicals_formed": "CN[C]=O + [O]C[N+](=O)[O-]", "bond_dissociation_enthalpy_kj_per_mol": 417}
{"bond": "C-N", "radicals_formed": "C[NH] + O=[C]OC[N+](=O)[O-]", "bond_dissociation_enthalpy_kj_per_mol": 446}
{"bond": "N-H", "radicals_formed": "C[N]C(=O)OC[N+](=O)[O-] + hydrogen atom ([H])", "bond_dissociation_enthalpy_kj_per_mol": 455}

### COC(=O)CNC(=O)OCC#N

{"bond": "C-O", "radicals_formed": "COC(=O)CNC([O])=O + [CH2]C#N", "bond_dissociation_enthalpy_kj_per_mol": 324}
{"bond": "C-H", "radicals_formed": "COC(=O)[CH]NC(=O)OCC#N + hydrogen atom ([H])", "bond_dissociation_enthalpy_kj_per_mol": 357}
{"bond": "C-C", "radicals_formed": "CO[C]=O + [CH2]NC(=O)OCC#N", "bond_dissociation_enthalpy_kj_per_mol": 368}
{"bond": "C-H", "radicals_formed": "COC(=O)CNC(=O)O[CH]C#N + hydrogen atom ([H])", "bond_dissociation_enthalpy_kj_per_mol": 376}
{"bond": "C-O", "radicals_formed": "methyl radical ([CH3]) + N#CCOC(=O)NCC([O])=O", "bond_dissociation_enthalpy_kj_per_mol": 378}
{"bond": "C-N", "radicals_formed": "[CH2]C(=O)OC + N#CCOC([NH])=O", "bond_dissociation_enthalpy_kj_per_mol": 392}
{"bond": "C-H", "radicals_formed": "[CH2]OC(=O)CNC(=O)OCC#N + hydrogen atom ([H])", "bond_dissociation_enthalpy_kj_per_mol": 419}
{"bond": "C-O", "radicals_formed": "COC(=O)CN[C]=O + N#CC[O]", "bond_dissociation_enthalpy_kj_per_mol": 419}
{"bond": "C-O", "radicals_formed": "methoxy radical (C[O]) + N#CCOC(=O)NC[C]=O", "bond_dissociation_enthalpy_kj_per_mol": 426}
{"bond": "C-N", "radicals_formed": "COC(=O)C[NH] + N#CCO[C]=O", "bond_dissociation_enthalpy_kj_per_mol": 436}
{"bond": "N-H", "radicals_formed": "COC(=O)C[N]C(=O)OCC#N + hydrogen atom ([H])", "bond_dissociation_enthalpy_kj_per_mol": 461}
{"bond": "C-C", "radicals_formed": "[CH2]OC(=O)NCC(=O)OC + [C]#N", "bond_dissociation_enthalpy_kj_per_mol": 479}

### COC(=O)CNC(=O)OCC(=O)OC

{"bond": "C-O", "radicals_formed": "COC(=O)CNC([O])=O + [CH2]C(=O)OC", "bond_dissociation_enthalpy_kj_per_mol": 350}
{"bond": "C-H", "radicals_formed": "COC(=O)[CH]NC(=O)OCC(=O)OC + hydrogen atom ([H])", "bond_dissociation_enthalpy_kj_per_mol": 353}
{"bond": "C-C", "radicals_formed": "CO[C]=O + [CH2]NC(=O)OCC(=O)OC", "bond_dissociation_enthalpy_kj_per_mol": 366}
{"bond": "C-O", "radicals_formed": "COC(=O)CNC(=O)OCC([O])=O + methyl radical ([CH3])", "bond_dissociation_enthalpy_kj_per_mol": 374}
{"bond": "C-O", "radicals_formed": "methyl radical ([CH3]) + COC(=O)COC(=O)NCC([O])=O", "bond_dissociation_enthalpy_kj_per_mol": 380}
{"bond": "C-C", "radicals_formed": "[CH2]OC(=O)NCC(=O)OC + CO[C]=O", "bond_dissociation_enthalpy_kj_per_mol": 381}
{"bond": "C-H", "radicals_formed": "COC(=O)[CH]OC(=O)NCC(=O)OC + hydrogen atom ([H])", "bond_dissociation_enthalpy_kj_per_mol": 387}
{"bond": "C-N", "radicals_formed": "[CH2]C(=O)OC + COC(=O)COC([NH])=O", "bond_dissociation_enthalpy_kj_per_mol": 387}
{"bond": "C-H", "radicals_formed": "[CH2]OC(=O)COC(=O)NCC(=O)OC + hydrogen atom ([H])", "bond_dissociation_enthalpy_kj_per_mol": 418}
{"bond": "C-H", "radicals_formed": "[CH2]OC(=O)CNC(=O)OCC(=O)OC + hydrogen atom ([H])", "bond_dissociation_enthalpy_kj_per_mol": 418}
{"bond": "C-O", "radicals_formed": "COC(=O)CNC(=O)OC[C]=O + methoxy radical (C[O])", "bond_dissociation_enthalpy_kj_per_mol": 420}
{"bond": "C-O", "radicals_formed": "COC(=O)CN[C]=O + COC(=O)C[O]", "bond_dissociation_enthalpy_kj_per_mol": 425}
{"bond": "C-O", "radicals_formed": "methoxy radical (C[O]) + COC(=O)COC(=O)NC[C]=O", "bond_dissociation_enthalpy_kj_per_mol": 425}
{"bond": "C-N", "radicals_formed": "COC(=O)C[NH] + COC(=O)CO[C]=O", "bond_dissociation_enthalpy_kj_per_mol": 433}
{"bond": "N-H", "radicals_formed": "COC(=O)C[N]C(=O)OCC(=O)OC + hydrogen atom ([H])", "bond_dissociation_enthalpy_kj_per_mol": 460}

### COC(=O)CNC(=O)OCC(C)(C)C

{"bond": "C-H", "radicals_formed": "COC(=O)[CH]NC(=O)OCC(C)(C)C + hydrogen atom ([H])", "bond_dissociation_enthalpy_kj_per_mol": 350}
{"bond": "C-C", "radicals_formed": "CO[C]=O + [CH2]NC(=O)OCC(C)(C)C", "bond_dissociation_enthalpy_kj_per_mol": 365}
{"bond": "C-C", "radicals_formed": "[CH2]OC(=O)NCC(=O)OC + tert-butyl radical (C[C](C)C)", "bond_dissociation_enthalpy_kj_per_mol": 366}
{"bond": "C-C", "radicals_formed": "COC(=O)CNC(=O)OC[C](C)C + methyl radical ([CH3])", "bond_dissociation_enthalpy_kj_per_mol": 367}
{"bond": "C-O", "radicals_formed": "methyl radical ([CH3]) + CC(C)(C)COC(=O)NCC([O])=O", "bond_dissociation_enthalpy_kj_per_mol": 372}
{"bond": "C-O", "radicals_formed": "COC(=O)CNC([O])=O + [CH2]C(C)(C)C", "bond_dissociation_enthalpy_kj_per_mol": 381}
{"bond": "C-N", "radicals_formed": "[CH2]C(=O)OC + CC(C)(C)COC([NH])=O", "bond_dissociation_enthalpy_kj_per_mol": 385}
{"bond": "C-H", "radicals_formed": "COC(=O)CNC(=O)O[CH]C(C)(C)C + hydrogen atom ([H])", "bond_dissociation_enthalpy_kj_per_mol": 413}
{"bond": "C-O", "radicals_formed": "COC(=O)CN[C]=O + CC(C)(C)C[O]", "bond_dissociation_enthalpy_kj_per_mol": 414}
{"bond": "C-H", "radicals_formed": "[CH2]OC(=O)CNC(=O)OCC(C)(C)C + hydrogen atom ([H])", "bond_dissociation_enthalpy_kj_per_mol": 418}
{"bond": "C-O", "radicals_formed": "methoxy radical (C[O]) + CC(C)(C)COC(=O)NC[C]=O", "bond_dissociation_enthalpy_kj_per_mol": 422}
{"bond": "C-N", "radicals_formed": "COC(=O)C[NH] + CC(C)(C)CO[C]=O", "bond_dissociation_enthalpy_kj_per_mol": 424}
{"bond": "C-H", "radicals_formed": "[CH2]C(C)(C)COC(=O)NCC(=O)OC + hydrogen atom ([H])", "bond_dissociation_enthalpy_kj_per_mol": 429}
{"bond": "N-H", "radicals_formed": "COC(=O)C[N]C(=O)OCC(C)(C)C + hydrogen atom ([H])", "bond_dissociation_enthalpy_kj_per_mol": 457}

### COC(=O)CNC(=O)OCC(C)=O

{"bond": "C-C", "radicals_formed": "[CH2]OC(=O)NCC(=O)OC + acetyl radical (C[C]=O)", "bond_dissociation_enthalpy_kj_per_mol": 343}
{"bond": "C-O", "radicals_formed": "COC(=O)CNC([O])=O + [CH2]C(C)=O", "bond_dissociation_enthalpy_kj_per_mol": 347}
{"bond": "C-H", "radicals_formed": "COC(=O)[CH]NC(=O)OCC(C)=O + hydrogen atom ([H])", "bond_dissociation_enthalpy_kj_per_mol": 354}
{"bond": "C-C", "radicals_formed": "COC(=O)CNC(=O)OC[C]=O + methyl radical ([CH3])", "bond_dissociation_enthalpy_kj_per_mol": 358}
{"bond": "C-C", "radicals_formed": "CO[C]=O + [CH2]NC(=O)OCC(C)=O", "bond_dissociation_enthalpy_kj_per_mol": 367}
{"bond": "C-O", "radicals_formed": "methyl radical ([CH3]) + CC(=O)COC(=O)NCC([O])=O", "bond_dissociation_enthalpy_kj_per_mol": 375}
{"bond": "C-H", "radicals_formed": "COC(=O)CNC(=O)O[CH]C(C)=O + hydrogen atom ([H])", "bond_dissociation_enthalpy_kj_per_mol": 380}
{"bond": "C-N", "radicals_formed": "[CH2]C(=O)OC + CC(=O)COC([NH])=O", "bond_dissociation_enthalpy_kj_per_mol": 388}
{"bond": "C-H", "radicals_formed": "[CH2]C(=O)COC(=O)NCC(=O)OC + hydrogen atom ([H])", "bond_dissociation_enthalpy_kj_per_mol": 401}
{"bond": "C-O", "radicals_formed": "COC(=O)CN[C]=O + CC(=O)C[O]", "bond_dissociation_enthalpy_kj_per_mol": 415}
{"bond": "C-H", "radicals_formed": "[CH2]OC(=O)CNC(=O)OCC(C)=O + hydrogen atom ([H])", "bond_dissociation_enthalpy_kj_per_mol": 419}
{"bond": "C-O", "radicals_formed": "methoxy radical (C[O]) + CC(=O)COC(=O)NC[C]=O", "bond_dissociation_enthalpy_kj_per_mol": 425}
{"bond": "C-N", "radicals_formed": "COC(=O)C[NH] + CC(=O)CO[C]=O", "bond_dissociation_enthalpy_kj_per_mol": 434}
{"bond": "N-H", "radicals_formed": "COC(=O)C[N]C(=O)OCC(C)=O + hydrogen atom ([H])", "bond_dissociation_enthalpy_kj_per_mol": 460}

### COC(=O)CNC(=O)OCC1CC1

{"bond": "C-H", "radicals_formed": "COC(=O)[CH]NC(=O)OCC1CC1 + hydrogen atom ([H])", "bond_dissociation_enthalpy_kj_per_mol": 350}
{"bond": "C-C", "radicals_formed": "CO[C]=O + [CH2]NC(=O)OCC1CC1", "bond_dissociation_enthalpy_kj_per_mol": 365}
{"bond": "C-O", "radicals_formed": "COC(=O)CNC([O])=O + [CH2]C1CC1", "bond_dissociation_enthalpy_kj_per_mol": 367}
{"bond": "C-O", "radicals_formed": "methyl radical ([CH3]) + [O]C(=O)CNC(=O)OCC1CC1", "bond_dissociation_enthalpy_kj_per_mol": 374}
{"bond": "C-N", "radicals_formed": "[CH2]C(=O)OC + [NH]C(=O)OCC1CC1", "bond_dissociation_enthalpy_kj_per_mol": 386}
{"bond": "C-H", "radicals_formed": "COC(=O)CNC(=O)O[CH]C1CC1 + hydrogen atom ([H])", "bond_dissociation_enthalpy_kj_per_mol": 407}
{"bond": "C-C", "radicals_formed": "[CH2]OC(=O)NCC(=O)OC + [CH]1CC1", "bond_dissociation_enthalpy_kj_per_mol": 414}
{"bond": "C-O", "radicals_formed": "COC(=O)CN[C]=O + [O]CC1CC1", "bond_dissociation_enthalpy_kj_per_mol": 416}
{"bond": "C-H", "radicals_formed": "[CH2]OC(=O)CNC(=O)OCC1CC1 + hydrogen atom ([H])", "bond_dissociation_enthalpy_kj_per_mol": 419}
{"bond": "C-O", "radicals_formed": "methoxy radical (C[O]) + O=[C]CNC(=O)OCC1CC1", "bond_dissociation_enthalpy_kj_per_mol": 423}
{"bond": "C-N", "radicals_formed": "COC(=O)C[NH] + O=[C]OCC1CC1", "bond_dissociation_enthalpy_kj_per_mol": 424}
{"bond": "C-H", "radicals_formed": "COC(=O)CNC(=O)OC[C]1CC1 + hydrogen atom ([H])", "bond_dissociation_enthalpy_kj_per_mol": 449}
{"bond": "C-H", "radicals_formed": "COC(=O)CNC(=O)OCC1[CH]C1 + hydrogen atom ([H])", "bond_dissociation_enthalpy_kj_per_mol": 456}
{"bond": "N-H", "radicals_formed": "COC(=O)C[N]C(=O)OCC1CC1 + hydrogen atom ([H])", "bond_dissociation_enthalpy_kj_per_mol": 458}